Computed bond dissociation enthalpy by substituent (isolated molecules, 298.15 K, machine-learned potential, ±2 kJ/mol)

| substituent | molecule | product | bond dissociation enthalpy (kJ/mol) |
| --- | --- | --- | --- |
| 2-furyl | O=C(O)C(O)Cc1ccco1 | O=C(O)[CH]O + [CH2]c1ccco1 | 252.5 |
| mercapto | O=C(O)C(O)CS | O=C(O)[CH]O + [CH2]S | 289.7 |
| acetyl | CC(=O)CC(O)C(=O)O | [CH2]C(C)=O + O=C(O)[CH]O | 298.6 |
| tert-butyl | CC(C)(C)CC(O)C(=O)O | [CH2]C(C)(C)C + O=C(O)[CH]O | 310.9 |
| H | CC(O)C(=O)O | [CH3] + O=C(O)[CH]O | 317.4 |
| carboxymethyl | O=C(O)CCC(O)C(=O)O | [CH2]CC(=O)O + O=C(O)[CH]O | 318.6 |